# Isomers of C15H26N4O2S, computed (isolated molecules, 298.15 K, from a machine-learned potential, ±0.014 eV)

{"isomer": "CC(C)N1CCC[C@H]2SCC[C@@]21OCCN(C)c1ncon1", "enthalpy_above_the_lowest_of_these_ev": 0.097}
{"isomer": "CC(C)N1CCC[C@H]2SCC[C@]21OCCN(C)c1ncon1", "enthalpy_above_the_lowest_of_these_ev": 0.000}